Effects of one substituent (calculated, isolated molecules, 298.15 K, ±2 kJ/mol)

Bond dissociation enthalpy

substituent	molecule	product	bond dissociation enthalpy (kJ/mol)
trimethylsilyl	C[Si](C)(C)CC[Si](C)(C)C	C[Si](C)(C)[CH]C[Si](C)(C)C + [H]	393.2
hydroxymethyl	C[Si](C)(C)CCCO	C[Si](C)(C)[CH]CCO + [H]	406.7
chloro	C[Si](C)(C)CCCl	C[Si](C)(C)[CH]CCl + [H]	408.6
fluoro	C[Si](C)(C)CCF	C[Si](C)(C)[CH]CF + [H]	408.8
formyl	C[Si](C)(C)CCC=O	C[Si](C)(C)[CH]CC=O + [H]	409.4

substituent	molecule	product	bond dissociation enthalpy (kJ/mol)
acetamido	CC(=O)Nc1ccc2cccc(Cl)c2c1	CC(=O)Nc1ccc2cc[c]c(Cl)c2c1 + [H]	478.4
aminomethyl	NCc1ccc2cccc(Cl)c2c1	NCc1ccc2cc[c]c(Cl)c2c1 + [H]	478.4
H	1-chloronaphthalene, Clc1cccc2ccccc12	Clc1[c]ccc2ccccc12 + [H]	478.7
carbamoyl	NC(=O)c1ccc2cccc(Cl)c2c1	NC(=O)c1ccc2cc[c]c(Cl)c2c1 + [H]	479.4
nitro	O=[N+]([O-])c1ccc2cccc(Cl)c2c1	O=[N+]([O-])c1ccc2cc[c]c(Cl)c2c1 + [H]	480.3

Loss of water

substituent	molecule	product	reaction enthalpy (kJ/mol)
2-furyl	N#CC(O)Cc1ccco1	N#CC=Cc1ccco1 + O	10.7
isopropyl	CC(C)CC(O)C#N	CC(C)C=CC#N + O	19.3
4-(trifluoromethyl)phenyl	N#CC(O)Cc1ccc(C(F)(F)F)cc1	N#CC=Cc1ccc(C(F)(F)F)cc1 + O	20.4
carboxy	N#CC(O)CC(=O)O	N#CC=CC(=O)O + O	36.3
aminomethyl	N#CC(O)CCN	N#CC=CCN + O	39.8